## Calculated geometry and vibrations of C[S@](=O)[C@H]1N[C@H]1CCl, C4H8ClNOS (isolated molecules, Å, at the energy minimum)

Frequencies (harmonic, cm-1): 50, 60, 166, 197, 219, 256, 286, 338, 385, 486, 525, 667, 701, 764, 818, 878, 938, 954, 978, 1016, 1076, 1093, 1108, 1184, 1199, 1266, 1292, 1318, 1334, 1352, 1451, 1457, 1472, 1505, 3046, 3102, 3150, 3154, 3160, 3163, 3176, 3392
Zero-point energy: 323.8 kJ/mol
Entropy at 298.15 K (vibrations below 60 cm^-1 counted as 60): 397.0 J/(mol K)
Rotational constants (GHz): 2.568, 0.914, 0.807

16
C4H8ClNOS
C 1.964 -1.662 -0.361
S 0.241 -1.347 0.033
O -0.478 -1.297 -1.271
C 0.505 0.382 0.486
N 0.346 1.358 -0.586
C -0.634 1.318 0.517
C -2.044 0.880 0.264
Cl -2.750 0.231 1.776
H 2.300 -0.928 -1.090
H 2.555 -1.614 0.552
H 2.007 -2.664 -0.780
H 1.343 0.520 1.158
H -0.047 0.849 -1.382
H -0.544 2.155 1.198
H -2.662 1.723 -0.030
H -2.100 0.096 -0.484